Calculated bonds broken and formed (isolated molecules, 298.15 K, bond dissociation enthalpies in kJ/mol, from a machine-learned potential, ±2 kJ/mol):

C=CC(C=O)c1ccc(N)cc1 + ammonia (N) → NC=CC(C=O)c1ccc(N)cc1 + hydrogen ([H][H]); broken C-H in C=CC(C=O)c1ccc(N)cc1 466.7, N-H in ammonia (N) 448.6; formed C-N in NC=CC(C=O)c1ccc(N)cc1 440.6, H-H in hydrogen ([H][H]) 435.4; ΔH 915.3 - 876.0 = 39.3 kJ/mol

C=CC=CC(C=O)CC=C + chloromethane (CCl) → propene (C=CC) + C=CCC(C=O)C=CCl; broken C-C in C=CC=CC(C=O)CC=C 488.5, C-Cl in chloromethane (CCl) 349.7; formed C-C in propene (C=CC) 423.0, C-Cl in C=CCC(C=O)C=CCl 401.8; ΔH 838.2 - 824.8 = 13.4 kJ/mol